# Tautomeric equilibria, computed (gas phase, 298.15 K, ±0.3 to 0.7 kcal/mol)

tautomer A,tautomer B,ΔH (A to B) (kcal/mol),ΔG (A to B) (kcal/mol)
Oc1c[nH]c(Br)n1,O=C1CNC(Br)=N1,-1.0,-1.1
Oc1c[nH]c(Br)n1,O=C1CN=C(Br)N1,-6.3,-6.5
Oc1c[nH]c(Br)n1,OC1=NC(Br)=NC1,4.8,5.0
Oc1c[nH]c(Br)n1,Oc1cnc(Br)[nH]1,4.7,4.3
ONc1nc(Cl)c(F)nc1C#COC(F)(F)F,ON=c1[nH]c(Cl)c(F)nc1C#COC(F)(F)F,8.3,8.0
ONc1nc(Cl)c(F)nc1C#COC(F)(F)F,O=NC1=C(C#COC(F)(F)F)NC(F)=C(Cl)N1,36.5,36.0
C=Cc1cc(CC)ccc1O,C=CC1C=C(CC)C=CC1=O,21.0,20.7
CC(=O)Nc1cc(=O)c2ccccc2o1,C=C(O)Nc1cc(=O)c2ccccc2o1,22.1,22.7
CC(=O)Nc1cc(=O)c2ccccc2o1,CC(O)=Nc1cc(=O)c2ccccc2o1,9.0,9.6
CC(=O)Nc1cc(=O)c2ccccc2o1,C=C(O)N=c1cc(O)c2ccccc2o1,28.0,28.9
CC(=O)Nc1cc(=O)c2ccccc2o1,CC(=O)N=c1cc(O)c2ccccc2o1,10.6,11.0
CS(=O)(=O)c1nc2ccc(C(N)=O)cc2[nH]1,CS(=O)(=O)C1=Nc2cc(=C(N)O)ccc2=N1,34.2,34.1
CS(=O)(=O)c1nc2ccc(C(N)=O)cc2[nH]1,CS(=O)(=O)C1=NC2=CC(C(=N)O)C=CC2=N1,49.5,49.3
CS(=O)(=O)c1nc2ccc(C(N)=O)cc2[nH]1,CS(=O)(=O)c1nc2ccc(C(=N)O)cc2[nH]1,11.5,11.8
CS(=O)(=O)c1nc2ccc(C(N)=O)cc2[nH]1,CS(=O)(=O)c1nc2cc(C(=N)O)ccc2[nH]1,11.8,12.0
CC(=O)Oc1ccc(Cc2ccccc2)[nH]1,C=C(O)Oc1ccc(Cc2ccccc2)[nH]1,26.7,27.3
CC(C)C(C)(C)CC(=O)O,CC(C)C(C)(C)C=C(O)O,26.5,25.9
O=CCOC(=S)CC1CO1,OC=COC(S)=CC1CO1,19.3,18.9
O=CCOC(=S)CC1CO1,O=CCOC(S)=CC1CO1,14.2,13.3
O=CCOC(=S)CC1CO1,OC=COC(=S)CC1CO1,7.3,7.2
CSc1ccc2cc(N)oc2c1,CSc1ccc2c(c1)OC(=N)C2,0.0,0.4
CC(=O)CNc1cccc(C(N)=O)c1,CC(=O)CNc1cccc(C(=N)O)c1,11.8,12.0
CC(=O)CNc1cccc(C(N)=O)c1,C=C(O)CNc1cccc(C(=N)O)c1,24.4,26.0
CC(=O)CNc1cccc(C(N)=O)c1,CC(O)=CNc1cccc(C(N)=O)c1,7.7,8.5
CC(=O)CNc1cccc(C(N)=O)c1,C=C(O)CNc1cccc(C(N)=O)c1,12.0,13.3
CS(=O)(=O)C(N)C(=O)OCBr,CS(=O)(=O)C(=N)C(O)OCBr,18.5,18.6
CS(=O)(=O)C(N)C(=O)OCBr,CS(=O)(=O)C(N)=C(O)OCBr,14.8,15.1
CS(=O)(=O)C(N)C(=O)NCC1CC1,CS(=O)(=O)C(N)C(O)=NCC1CC1,14.8,15.2
CS(=O)(=O)C(N)C(=O)NCC1CC1,CS(=O)(=O)C(=N)C(O)NCC1CC1,27.1,26.8
CS(=O)(=O)C(N)C(=O)NCC1CC1,CS(=O)(=O)C(N)=C(O)NCC1CC1,14.9,15.2